## Geometry (computed, gas phase, Å, at the energy minimum)

### COc1cnc(C(C)C)cn1, C8H12N2O

23
C8H12N2O
N -1.8337 -0.3144 0.4057
O -1.9263 -2.0454 1.9341
H 2.6686 -0.3032 -1.6302
H -3.7298 -2.0627 0.9038
C 2.0403 0.4029 -2.1718
H 2.6820 1.0455 -2.7741
C -1.0335 0.4670 -0.3425
N 0.9464 -0.5760 0.4273
C 1.2270 1.2356 -1.1844
H 2.7887 1.4126 0.2909
C -1.2257 -1.2110 1.1491
H 0.6389 -2.0974 1.7921
C 0.1752 -1.3474 1.1654
C 2.1458 2.0693 -0.2942
C 0.3431 0.3517 -0.3458
C -3.3431 -1.8860 1.9050
H 1.3925 -0.1615 -2.8419
H 2.7756 2.7212 -0.8993
H -3.7280 -2.6243 2.5992
H 0.5741 1.9093 -1.7448
H 1.5724 2.6878 0.3957
H -3.6237 -0.8827 2.2178
H -1.5265 1.2091 -0.9571

Rotational constants (GHz): 3.241, 0.571, 0.543

### O=NOc1ncccc1C(=O)O, C6H4N2O4

16
C6H4N2O4
N 1.0056 1.8647 -2.1808
O -1.8885 -2.4283 -0.4019
O -0.2890 1.2549 -1.4667
C -1.4708 -1.3659 -0.7761
C -0.1045 -1.1220 1.2686
O -1.8622 -0.8420 -1.9421
H -0.5390 -2.0660 1.5639
C 1.3302 0.7485 1.5944
H -1.4275 0.0147 -2.0746
C -0.4889 -0.5812 0.0465
H 2.0573 1.3031 2.1721
C 0.8206 -0.4558 2.0576
C 0.0833 0.6505 -0.3031
O 0.6735 2.5730 -3.0045
N 0.9602 1.3071 0.4390
H 1.1398 -0.8553 3.0077

Rotational constants (GHz): 1.230, 0.876, 0.520

### C=C[C@@H](S/C=C\OC(C)=O)C(C)=O, C9H12O3S

25
C9H12O3S
H 4.7451 -0.0981 0.0823
C -1.7895 0.7301 3.1348
H 4.6273 0.1339 -1.6546
H -1.8458 0.1257 4.0278
O -3.0736 -0.5763 -0.4318
H -3.6900 1.2092 -2.1269
C -3.1349 1.6458 -1.3031
H -1.7172 2.0328 0.8828
C 1.1998 -1.5085 -0.7357
C -2.6702 0.5646 -0.3678
S 0.0038 0.8494 -0.1489
C 3.5313 -1.5264 -0.9164
C -1.6319 0.9660 0.6703
O 2.3881 -0.8105 -0.7137
H -1.7961 1.8051 3.2599
H -1.7109 -0.9049 1.8172
H 1.2694 -2.5560 -0.9786
H -2.2871 2.2189 -1.6749
C 4.7185 -0.6175 -0.8731
H -3.7833 2.3282 -0.7508
C 0.0616 -0.8674 -0.4819
H -0.8741 -1.4064 -0.5298
C -1.7098 0.1711 1.9289
O 3.5469 -2.7107 -1.1025
H 5.6225 -1.1981 -1.0136

Rotational constants (GHz): 1.325, 0.304, 0.288